Reaction enthalpies from bond strengths, computed (isolated molecules, 298.15 K, bond dissociation enthalpies in kcal/mol, from a machine-learned potential, ±0.7 kcal/mol)

COc1c[nH]c2cc(Cc3ccccc3)ccc12 + C (methane) → CCc1ccccc1 (ethylbenzene) + COc1c[nH]c2ccccc12; broken C-C in COc1c[nH]c2cc(Cc3ccccc3)ccc12 90.8, C-H in C (methane) 104.7; formed C-C in CCc1ccccc1 (ethylbenzene) 77.5, C-H in COc1c[nH]c2ccccc12 112.8; ΔH 195.5 - 190.3 = 5.2 kcal/mol